Vibrations (computed, isolated molecules, harmonic)

C#CCCC[C@H](Cl)c1ccc(Cl)cc1, C12H12Cl2

Frequencies (harmonic, cm-1): 25, 33, 50, 61, 125, 140, 178, 183, 226, 263, 324, 343, 355, 382, 414, 444, 470, 532, 568, 632, 647, 650, 673, 708, 731, 781, 836, 841, 851, 871, 930, 956, 969, 984, 1035, 1045, 1081, 1118, 1121, 1127, 1188, 1197, 1206, 1231, 1277, 1285, 1318, 1332, 1346, 1365, 1390, 1403, 1442, 1475, 1491, 1496, 1532, 1623, 1647, 2171, 3039, 3049, 3055, 3085, 3091, 3107, 3110, 3178, 3189, 3213, 3214, 3460
Zero-point energy: 128.5 kcal/mol
Entropy at 298.15 K (vibrations below 60 cm^-1 counted as 60): 500.0 J/(mol K)
Rotational constants (GHz): 1.007, 0.250, 0.216

C#CCCC[C@H](Cl)c1ccc([N+](=O)[O-])cc1, C12H12ClNO2

Frequencies (harmonic, cm-1): 18, 31, 49, 54, 58, 124, 137, 169, 178, 217, 252, 303, 331, 350, 370, 416, 439, 455, 524, 528, 567, 631, 650, 653, 671, 694, 707, 765, 786, 838, 851, 854, 875, 886, 931, 961, 986, 998, 1035, 1046, 1081, 1119, 1125, 1134, 1189, 1198, 1207, 1231, 1282, 1288, 1331, 1341, 1350, 1365, 1386, 1390, 1403, 1450, 1475, 1491, 1497, 1535, 1586, 1650, 1656, 2172, 3040, 3049, 3057, 3086, 3092, 3108, 3110, 3185, 3199, 3235, 3236, 3461
Zero-point energy: 136.1 kcal/mol
Entropy at 298.15 K (vibrations below 60 cm^-1 counted as 60): 527.6 J/(mol K)
Rotational constants (GHz): 0.922, 0.220, 0.191

C#CCCC[C@H](Cl)c1cccs1, C10H11ClS

Frequencies (harmonic, cm-1): 23, 39, 48, 102, 127, 145, 189, 238, 299, 306, 346, 395, 437, 523, 560, 589, 632, 642, 647, 649, 713, 729, 769, 776, 844, 862, 876, 916, 929, 960, 1044, 1061, 1083, 1100, 1125, 1186, 1196, 1234, 1235, 1276, 1309, 1334, 1358, 1389, 1394, 1418, 1474, 1480, 1491, 1496, 1578, 2172, 3041, 3049, 3057, 3086, 3091, 3107, 3110, 3208, 3225, 3254, 3462
Zero-point energy: 113.6 kcal/mol
Entropy at 298.15 K (vibrations below 60 cm^-1 counted as 60): 467.4 J/(mol K)
Rotational constants (GHz): 1.126, 0.442, 0.373

C#CCCC[C@H]([SiH3])Cl, C6H11ClSi

Frequencies (harmonic, cm-1): 42, 50, 135, 146, 157, 181, 231, 269, 342, 352, 427, 540, 577, 634, 646, 649, 683, 774, 820, 856, 922, 938, 955, 961, 965, 1044, 1071, 1123, 1181, 1185, 1218, 1277, 1332, 1356, 1392, 1398, 1476, 1489, 1495, 2172, 2245, 2266, 2277, 3030, 3050, 3054, 3073, 3087, 3092, 3106, 3463
Zero-point energy: 93.2 kcal/mol
Entropy at 298.15 K (vibrations below 60 cm^-1 counted as 60): 423.7 J/(mol K)
Rotational constants (GHz): 1.909, 0.843, 0.674